Bonds broken and formed, calculated (gas phase, 298.15 K, bond dissociation enthalpies in kJ/mol, from a machine-learned potential, ±2 kJ/mol)

CC(=O)c1cccc(C(=O)OCC(C)C)c1 + ClCl → CC(=O)c1cc(Cl)cc(C(=O)OCC(C)C)c1 + Cl; broken C-H in CC(=O)c1cccc(C(=O)OCC(C)C)c1 472, Cl-Cl in ClCl 242; formed C-Cl in CC(=O)c1cc(Cl)cc(C(=O)OCC(C)C)c1 403, H-Cl in Cl 431; ΔH 714 - 834 = -120 kJ/mol

CC(C)CCO + S → OCCS + CCC; broken C-C in CC(C)CCO 365, S-H in S 380; formed C-S in OCCS 320, C-H in CCC 412; ΔH 745 - 732 = 13 kJ/mol

CSc1nc(CO)cs1 + [H][H] → CS + OCc1cscn1; broken S-C in CSc1nc(CO)cs1 365, H-H in [H][H] 435; formed S-H in CS 360, C-H in OCc1cscn1 468; ΔH 800 - 828 = -28 kJ/mol